Calculated enthalpies of isomers of C12H13NO4 (gas phase, 298.15 K, from a machine-learned potential, ±3 kJ/mol):

| isomer | relative enthalpy (kJ/mol) |
| --- | --- |
| CC(=O)OCNC(=O)c1cccc(C(C)=O)c1 | 0 |
| CC(=O)NCC(=O)OC(=O)Cc1ccccc1 | 2 |
| COc1ccc([C@@H]2C(=O)NC(=O)[C@H]2CO)cc1 | 47 |
| C=C[C@@H](OC(C)=O)OC(=O)Cc1ccncc1 | 111 |
| COC(=O)[C@@](O)(C#N)Cc1ccc(OC)cc1 | 162 |
| CCCC(=O)c1c(/C=N/O)ccc(C=O)c1O | 241 |
| CC(=O)C[C@@H](O)/C=C/c1ccc([N+](=O)[O-])cc1 | 388 |
| COC[C@@H](C=O)/C=C/c1ccc([N+](=O)[O-])cc1 | 482 |
| O=CC[C@@H](Cc1ccc([N+](=O)[O-])cc1)[C@@H]1CO1 | 483 |
| C#CCC[C@@](O)(OC)c1ccc([N+](=O)[O-])cc1 | 530 |
| CC#C[C@@](O)(Cc1ccc([N+](=O)[O-])cc1)OC | 530 |
| C#CCCOCOCc1ccc([N+](=O)[O-])cc1 | 593 |